# Calculated electron affinities of radicals (gas phase, 298.15 K, ±0.019 eV)

radical,anion,electron affinity (eV)
C=CCC#CCC[NH],C=CCC#CCC[NH-],0.926
C#CCS([CH2])=O,C#CCS([CH2-])=O,1.886
C=CCC#C[CH]C#N,C=CCC#C[CH-]C#N,1.993
C#C[CH]S(C)=O,C#C[CH-]S(C)=O,1.999
[C]#CC[Si](C)(C)C,[C-]#CC[Si](C)(C)C,2.810
[C]#CCc1cccs1,[C-]#CCc1cccs1,3.127
[C]#CCS(C)=O,[C-]#CCS(C)=O,3.580